Computed conformers (gas phase, atoms numbered as in the SMILES, hydrogens last, machine-learned potential, ±0.004 eV)

O=C(O)C[C@@H]1CC[C@@H](c2ccccc2)C1:

conformer  shape                                                                     relative energy (eV)
1          O1-C2-O3-H16 1°; O1-C2-C4-C5 15°; C2-C4-C5-C6 -175°; C7-C8-C9-C10 73°     0.000
2          O1-C2-O3-H16 -1°; O1-C2-C4-C5 -13°; C2-C4-C5-C6 -69°; C7-C8-C9-C10 -111°  0.002
3          O1-C2-O3-H16 0°; O1-C2-C4-C5 112°; C2-C4-C5-C6 -59°; C7-C8-C9-C10 67°     0.025
4          O1-C2-O3-H16 -1°; O1-C2-C4-C5 -10°; C2-C4-C5-C6 -71°; C7-C8-C9-C10 53°    0.033
5          O1-C2-O3-H16 1°; O1-C2-C4-C5 11°; C2-C4-C5-C6 -176°; C7-C8-C9-C10 54°     0.037

O=C(O)C[C@@H]1CC[C@H](c2ccccc2)C1:

conformer  shape                                                                    relative energy (eV)
1          O1-C2-O3-H16 0°; O1-C2-C4-C5 10°; C2-C4-C5-C6 -174°; C7-C8-C9-C10 122°   0.000
2          O1-C2-O3-H16 1°; O1-C2-C4-C5 13°; C2-C4-C5-C6 -175°; C7-C8-C9-C10 127°   0.000
3          O1-C2-O3-H16 -1°; O1-C2-C4-C5 -13°; C2-C4-C5-C6 -68°; C7-C8-C9-C10 130°  0.002
4          O1-C2-O3-H16 1°; O1-C2-C4-C5 12°; C2-C4-C5-C6 -174°; C7-C8-C9-C10 131°   0.004
5          O1-C2-O3-H16 1°; O1-C2-C4-C5 10°; C2-C4-C5-C6 -175°; C7-C8-C9-C10 34°    0.034